Conformers of CC(=O)NC(=O)c1ccc(C(C)(C)C)c(F)c1CO, calculated (isolated molecules, atoms numbered as in the SMILES, hydrogens last, ±0.1 kcal/mol):

| conformer | shape | ΔE (kcal/mol) |
| --- | --- | --- |
| 1 | C1-C2-N4-C5 4°; C2-N4-C5-O6 -7°; N4-C5-C7-C8 145°; C9-C10-C11-C12 -120°; C15-C17-C18-O19 -98°; hydrogen bond N4-H···O19 1.91 Å | 0.00 |
| 2 | C1-C2-N4-C5 -3°; C2-N4-C5-O6 -5°; N4-C5-C7-C8 -36°; C9-C10-C11-C12 -119°; C15-C17-C18-O19 132°; hydrogen bond O19-H···O6 2.03 Å | 0.77 |
| 3 | C1-C2-N4-C5 1°; C2-N4-C5-O6 151°; N4-C5-C7-C8 -48°; C9-C10-C11-C12 -119°; C15-C17-C18-O19 -96°; hydrogen bond O19-H···O6 2.02 Å | 2.85 |
| 4 | C1-C2-N4-C5 -174°; C2-N4-C5-O6 155°; N4-C5-C7-C8 -69°; C9-C10-C11-C12 0°; C15-C17-C18-O19 133°; hydrogen bond O19-H···O3 2.15 Å | 3.61 |